**Enthalpies of isomers, computed (gas phase, 298.15 K)**

C9H9F2NO (±0.2 kcal/mol)

isomer                  ΔH relative to the lowest isomer listed (kcal/mol)
Cc1ccc(/C=N/O)cc1C(F)F  0.0
Cc1ccc(/C=N\O)cc1C(F)F  2.0

C5H9NO3 (±0.4 kcal/mol)

isomer                            ΔH relative to the lowest isomer listed (kcal/mol)
N[C@@H]1CO[C@H](C(=O)O)C1         0.0
C[C@@H]1C[C@@H]([N+](=O)[O-])CO1  68.6

C11H9F2NO (±0.2 kcal/mol)

isomer                        ΔH relative to the lowest isomer listed (kcal/mol)
C=C/C=C(/C(=O)C(F)F)c1ccncc1  0.0
C=C/C=C(\C(=O)C(F)F)c1ccncc1  3.0

C8H13BrO (±0.2 kcal/mol)

isomer                       ΔH relative to the lowest isomer listed (kcal/mol)
Br[C@@H](CC[C@H]1CO1)C1CC1   0.0
Br[C@@H](CC[C@@H]1CO1)C1CC1  0.0

C17H28N4O3 (±0.3 kcal/mol)

isomer                                                    ΔH relative to the lowest isomer listed (kcal/mol)
OCC[C@@]12CCN[C@@H]1CC[C@H]2O[C@@H](O)CN1CCc2n[nH]cc2C1   0.0
OCC[C@@]12CCN[C@@H]1CC[C@@H]2O[C@@H](O)CN1CCc2n[nH]cc2C1  1.8
OCC[C@@]12CCN[C@@H]1CC[C@@H]2O[C@H](O)CN1CCc2n[nH]cc2C1   5.7
OCC[C@@]12CCN[C@H]1CC[C@@H]2O[C@@H](O)CN1CCc2n[nH]cc2C1   11.8

C4H9NO2S (±0.4 kcal/mol)

isomer                   ΔH relative to the lowest isomer listed (kcal/mol)
CS[C@@H](N)CC(=O)O       0.0
CSCNC(=O)CO              8.0
C[S@@](=O)C[C@@H](N)C=O  37.0
CC(=N)OC[S@@](C)=O       37.3
CO[C@@H](CSC)N=O         78.8

C4H5N3O2 (±0.19 kcal/mol)

isomer              ΔH relative to the lowest isomer listed (kcal/mol)
N#CC/C(=N\O)C(N)=O  0.0
N#CC/C(=N/O)C(N)=O  3.1

C15H20O2 (±0.3 kcal/mol)

isomer                                  ΔH relative to the lowest isomer listed (kcal/mol)
CC(C)(C)[C@@H]1C[C@@H](Cc2ccccc2)OC1=O  0.0
CC(C)(C)[C@@H]1C[C@H](Cc2ccccc2)OC1=O   0.4